# Effects of one substituent, calculated (gas phase)

## Length of the C-C bond

substituent,molecule,length of the C-C bond (Å)
trifluoromethoxy,CCCOC(F)(F)F,1.509
hydroxy,1-propanol (CCCO),1.512
formyl,CCCC=O,1.517
chloromethyl,CCCCCl,1.521
trifluoromethyl,CCCC(F)(F)F,1.522
methoxymethyl,CCCCOC,1.522
aminomethyl,CCCCN,1.522
methylsulfonyl,CCCS(C)(=O)=O,1.523
2-oxopropyl,CCCCC(C)=O,1.523
4-chlorophenyl,CCCc1ccc(Cl)cc1,1.529
4-nitrophenyl,CCCc1ccc([N+](=O)[O-])cc1,1.530
4-methoxyphenyl,CCCc1ccc(OC)cc1,1.532

## Length of the C-Cl bond

substituent,molecule,length of the C-Cl bond (Å)
fluoro,FCC(Cl)Cl,1.764
cyano,N#CCC(Cl)Cl,1.766
2-furyl,ClC(Cl)Cc1ccco1,1.772
carboxy,O=C(O)CC(Cl)Cl,1.772
methoxy,COCC(Cl)Cl,1.773
H,CC(Cl)Cl,1.777
aminomethyl,NCCC(Cl)Cl,1.777
ethyl,CCCC(Cl)Cl,1.777
hydroxymethyl,OCCC(Cl)Cl,1.778
2-hydroxyethyl,OCCCC(Cl)Cl,1.782

## Length of the N:N bond

substituent,molecule,length of the N:N bond (Å)
cyano,N#Cc1ccc(C(N)=O)nn1,1.325
phenyl,NC(=O)c1ccc(-c2ccccc2)nn1,1.327
methoxycarbonyl,COC(=O)c1ccc(C(N)=O)nn1,1.328
cyclopropyl,NC(=O)c1ccc(C2CC2)nn1,1.328
isopropyl,CC(C)c1ccc(C(N)=O)nn1,1.328
vinyl,C=Cc1ccc(C(N)=O)nn1,1.328
H,NC(=O)c1cccnn1,1.330
methylsulfonyl,CS(=O)(=O)c1ccc(C(N)=O)nn1,1.331
mercapto,NC(=O)c1ccc(S)nn1,1.332
acetoxy,CC(=O)Oc1ccc(C(N)=O)nn1,1.333
benzyl,NC(=O)c1ccc(Cc2ccccc2)nn1,1.334
chloro,NC(=O)c1ccc(Cl)nn1,1.334